Bonds broken and formed, computed (gas phase, 298.15 K, bond dissociation enthalpies in kcal/mol, ±0.5 kcal/mol)

COCNCC(N)=O + water (O) → methanol (CO) + NC(=O)CNCO; broken C-O in COCNCC(N)=O 83.7, O-H in water (O) 118.6; formed C-O in methanol (CO) 91.8, O-H in NC(=O)CNCO 106.2; ΔH 202.3 - 198.0 = 4.3 kcal/mol

CCC(C)(OC)OC + ammonia (N) → ethylamine (CCN) + COC(C)OC; broken C-C in CCC(C)(OC)OC 86.8, N-H in ammonia (N) 107.2; formed C-N in ethylamine (CCN) 85.1, C-H in COC(C)OC 96.0; ΔH 194.0 - 181.1 = 12.9 kcal/mol

CSCNC(=O)OCF + hydrogen bromide (Br) → CSCNC(=O)OCBr + hydrogen fluoride (F); broken C-F in CSCNC(=O)OCF 115.6, Br-H in hydrogen bromide (Br) 87.2; formed C-Br in CSCNC(=O)OCBr 69.0, F-H in hydrogen fluoride (F) 136.3; ΔH 202.8 - 205.3 = -2.5 kcal/mol